**Reaction enthalpies from bond strengths (computed, gas phase, 298.15 K, bond dissociation enthalpies in kcal/mol, from a machine-learned potential, ±0.5 kcal/mol)**

O=CCC(=O)C(F)F + N (ammonia) → NCC(=O)C(F)F + C=O (formaldehyde): ΔH 14.1 kcal/mol
  broken: C-C in O=CCC(=O)C(F)F 74.4, N-H in N (ammonia) 107.2
  formed: C-N in NCC(=O)C(F)F 79.4, C-H in C=O (formaldehyde) 88.1